Calculated conformers (isolated molecules, atoms numbered as in the SMILES, hydrogens last, machine-learned potential, ±0.004 eV)

**O/N=C(\Cl)CCc1ccccc1**

conformer: shape, relative energy (eV)
1: H13-O1-N2-C3 -179°; N2-C3-C5-C6 -116°; C3-C5-C6-C7 61°; C5-C6-C7-C8 83°, 0.000
2: H13-O1-N2-C3 180°; N2-C3-C5-C6 -112°; C3-C5-C6-C7 180°; C5-C6-C7-C8 90°, 0.015
3: H13-O1-N2-C3 -180°; N2-C3-C5-C6 110°; C3-C5-C6-C7 177°; C5-C6-C7-C8 79°, 0.018
4: H13-O1-N2-C3 -1°; N2-C3-C5-C6 -117°; C3-C5-C6-C7 58°; C5-C6-C7-C8 72°, 0.072

**CC(=O)NBCN**

1: C1-C2-N4-B5 1°; C2-N4-B5-C6 179°; N4-B5-C6-N7 10°; B5-C6-N7-H15 76°, 0.000
2: C1-C2-N4-B5 0°; C2-N4-B5-C6 179°; N4-B5-C6-N7 1°; B5-C6-N7-H15 60°, 0.119
3: C1-C2-N4-B5 1°; C2-N4-B5-C6 179°; N4-B5-C6-N7 179°; B5-C6-N7-H15 53°, 0.142
4: C1-C2-N4-B5 -179°; C2-N4-B5-C6 0°; N4-B5-C6-N7 173°; B5-C6-N7-H15 53°, 0.199
5: C1-C2-N4-B5 -179°; C2-N4-B5-C6 0°; N4-B5-C6-N7 -180°; B5-C6-N7-H15 -56°, 0.268

**C[C@@H](c1ccncn1)c1cc(/N=C/[C@H]2CCNC2)cs1**

1: C1-C2-C3-C4 100°; C1-C2-C9-C10 -19°; C10-C11-N12-C13 139°; N12-C13-C14-C15 129°, 0.000
2: C1-C2-C3-C4 -129°; C1-C2-C9-C10 -65°; C10-C11-N12-C13 -22°; N12-C13-C14-C15 127°, 0.026
3: C1-C2-C3-C4 -171°; C1-C2-C9-C10 125°; C10-C11-N12-C13 -139°; N12-C13-C14-C15 117°, 0.030
4: C1-C2-C3-C4 64°; C1-C2-C9-C10 155°; C10-C11-N12-C13 22°; N12-C13-C14-C15 116°, 0.034
5: C1-C2-C3-C4 -168°; C1-C2-C9-C10 118°; C10-C11-N12-C13 137°; N12-C13-C14-C15 116°, 0.034

**C[C@@H](c1ccncn1)c1cc(/N=C\[C@@H]2CCNC2)cs1**

1: C1-C2-C3-C4 -131°; C1-C2-C9-C10 -56°; C10-C11-N12-C13 -66°; N12-C13-C14-C15 -138°, 0.000
2: C1-C2-C3-C4 -118°; C1-C2-C9-C10 -48°; C10-C11-N12-C13 -60°; N12-C13-C14-C15 -136°, 0.017
3: C1-C2-C3-C4 100°; C1-C2-C9-C10 -20°; C10-C11-N12-C13 127°; N12-C13-C14-C15 -139°, 0.030
4: C1-C2-C3-C4 116°; C1-C2-C9-C10 150°; C10-C11-N12-C13 -82°; N12-C13-C14-C15 -131°, 0.052
5: C1-C2-C3-C4 -137°; C1-C2-C9-C10 -80°; C10-C11-N12-C13 115°; N12-C13-C14-C15 -136°, 0.069

**C[C@@H](c1ccncn1)c1cc(/N=C\[C@H]2CCNC2)cs1**

1: C1-C2-C3-C4 103°; C1-C2-C9-C10 175°; C10-C11-N12-C13 75°; N12-C13-C14-C15 140°, 0.000
2: C1-C2-C3-C4 103°; C1-C2-C9-C10 -20°; C10-C11-N12-C13 120°; N12-C13-C14-C15 114°, 0.012
3: C1-C2-C3-C4 98°; C1-C2-C9-C10 -15°; C10-C11-N12-C13 67°; N12-C13-C14-C15 129°, 0.026
4: C1-C2-C3-C4 57°; C1-C2-C9-C10 165°; C10-C11-N12-C13 60°; N12-C13-C14-C15 138°, 0.042
5: C1-C2-C3-C4 -137°; C1-C2-C9-C10 133°; C10-C11-N12-C13 78°; N12-C13-C14-C15 139°, 0.048

**CN(C)CNS(=O)(=O)CCO**

1: C1-N2-C4-N5 -168°; N2-C4-N5-S6 102°; C4-N5-S6-O7 140°; N5-S6-C9-C10 69°; S6-C9-C10-O11 -81°; hydrogen bond O11-H···N2 1.85 Å, 0.000
2: C1-N2-C4-N5 -63°; N2-C4-N5-S6 -129°; C4-N5-S6-O7 -146°; N5-S6-C9-C10 -171°; S6-C9-C10-O11 75°; hydrogen bond O11-H···O8 2.08 Å, 0.135
3: C1-N2-C4-N5 168°; N2-C4-N5-S6 169°; C4-N5-S6-O7 155°; N5-S6-C9-C10 -71°; S6-C9-C10-O11 -72°; hydrogen bond O11-H···O7 2.06 Å, 0.140
4: C1-N2-C4-N5 -62°; N2-C4-N5-S6 177°; C4-N5-S6-O7 26°; N5-S6-C9-C10 -58°; S6-C9-C10-O11 77°, 0.179
5: C1-N2-C4-N5 71°; N2-C4-N5-S6 -170°; C4-N5-S6-O7 -16°; N5-S6-C9-C10 171°; S6-C9-C10-O11 -75°; hydrogen bond O11-H···O8 2.11 Å, 0.180